**Conformers, calculated (isolated molecules, atoms numbered as in the SMILES, hydrogens last, from a machine-learned potential, ±0.1 kcal/mol)**

C=CC(=N)Cc1ccccc1

conformer	shape	energy above the lowest (kcal/mol)
1	C1-C2-C3-N4 179°; C2-C3-C5-C6 180°; C3-C5-C6-C7 90°	0.00
2	C1-C2-C3-N4 179°; C2-C3-C5-C6 74°; C3-C5-C6-C7 51°	0.88
3	C1-C2-C3-N4 -32°; C2-C3-C5-C6 68°; C3-C5-C6-C7 64°	2.22
4	C1-C2-C3-N4 180°; C2-C3-C5-C6 -180°; C3-C5-C6-C7 90°	2.58

CCOCc1ccnc(S)c1[N+](=O)[O-]

conformer	shape	energy above the lowest (kcal/mol)
1	C1-C2-O3-C4 180°; C2-O3-C4-C5 180°; O3-C4-C5-C6 -12°; N8-C9-S10-H24 -9°; C9-C11-N12-O13 26°	0.00
2	C1-C2-O3-C4 -177°; C2-O3-C4-C5 161°; O3-C4-C5-C6 128°; N8-C9-S10-H24 13°; C9-C11-N12-O13 132°	0.87
3	C1-C2-O3-C4 -177°; C2-O3-C4-C5 70°; O3-C4-C5-C6 -131°; N8-C9-S10-H24 -12°; C9-C11-N12-O13 53°	1.57
4	C1-C2-O3-C4 -177°; C2-O3-C4-C5 161°; O3-C4-C5-C6 130°; N8-C9-S10-H24 -168°; C9-C11-N12-O13 122°	1.72
5	C1-C2-O3-C4 179°; C2-O3-C4-C5 -78°; O3-C4-C5-C6 -22°; N8-C9-S10-H24 169°; C9-C11-N12-O13 51°	1.92